Reaction energies (computed, gas phase, 298.15 K, from a machine-learned potential, ±4 kJ/mol)

reaction                                                                                                                     reaction enthalpy (kJ/mol)  Gibbs energy of reaction (kJ/mol)  log10 K
methyl formate, COC=O + Cc1cccc(C(=O)OCS(C)(=O)=O)c1 → COC(=O)c1cccc(C(=O)OCS(C)(=O)=O)c1 + methane, C                       -37.7                       -24.8                              4.4
COC(=O)c1cccc(C(=O)O)c1 + CS(=O)(=O)CO → COC(=O)c1cccc(C(=O)OCS(C)(=O)=O)c1 + water, O                                       1.1                         10.8                               -1.9
CS(=O)(=O)COC(=O)c1cccc(C(=O)OCCl)c1 + hydrogen chloride, Cl → COC(=O)c1cccc(C(=O)OCS(C)(=O)=O)c1 + chlorine, ClCl           115.9                       111.8                              -19.6
methanol, CO + CS(=O)(=O)COC(=O)c1cccc(C(=O)O)c1 → COC(=O)c1cccc(C(=O)OCS(C)(=O)=O)c1 + water, O                             -22.3                       -16.9                              3.0
COC(=O)c1cccc(C(=O)OCS(C)(=O)=O)c1[N+](=O)[O-] + water, O → COC(=O)c1cccc(C(=O)OCS(C)(=O)=O)c1 + nitric acid, O[N+](=O)[O-]  74.4                        65.8                               -11.5
COC(=O)c1cccc(C(=O)OCS(C)(=O)=O)c1Cl + hydrogen chloride, Cl → COC(=O)c1cccc(C(=O)OCS(C)(=O)=O)c1 + chlorine, ClCl           76.8                        73.7                               -12.9
COC(=O)c1cc(C(=O)OCS(C)(=O)=O)ccc1[N+](=O)[O-] + water, O → COC(=O)c1cccc(C(=O)OCS(C)(=O)=O)c1 + nitric acid, O[N+](=O)[O-]  90.3                        83.8                               -14.7
COC(=O)c1cccc(C)c1 + CS(=O)(=O)COC=O → COC(=O)c1cccc(C(=O)OCS(C)(=O)=O)c1 + methane, C                                       -44.7                       -29.4                              5.1